Geometry and vibrations (computed, isolated molecules, Å, at the energy minimum)

**O=C(/C=C/[C@@H](O)C(F)(F)F)c1ccncc1, C10H8F3NO2**

24
C10H8F3NO2
O 1.5522 0.3166 -1.6988
C 0.9337 0.4741 -0.6636
C 0.2307 -0.6537 0.0026
C 0.0501 -1.8008 -0.6512
C -0.6210 -2.9894 -0.0470
O -1.0618 -2.6909 1.2497
C -1.7975 -3.4394 -0.9087
F -1.3782 -3.8300 -2.1137
F -2.7068 -2.4866 -1.0736
F -2.4080 -4.4857 -0.3316
C 0.8687 1.8259 -0.0247
C -0.0727 2.1648 0.9422
C -0.0708 3.4605 1.4496
N 0.7945 4.4023 1.0738
C 1.6965 4.0635 0.1456
C 1.7701 2.8056 -0.4336
H -0.1236 -0.5439 1.0158
H 0.4091 -1.9007 -1.6680
H 0.0794 -3.8328 -0.0526
H -1.4293 -3.4879 1.6389
H -0.8116 1.4582 1.2903
H -0.7992 3.7529 2.1944
H 2.3891 4.8416 -0.1470
H 2.5065 2.5757 -1.1891

Frequencies (harmonic, cm-1): 17, 33, 51, 72, 98, 114, 167, 216, 232, 250, 273, 316, 335, 382, 386, 420, 450, 499, 532, 586, 625, 663, 674, 690, 732, 761, 814, 862, 882, 895, 908, 973, 989, 1005, 1010, 1012, 1057, 1088, 1108, 1169, 1179, 1214, 1226, 1238, 1255, 1262, 1312, 1321, 1340, 1366, 1399, 1431, 1440, 1528, 1606, 1641, 1693, 1736, 3014, 3178, 3182, 3187, 3207, 3217, 3226, 3839
Zero-point energy: 446.1 kJ/mol
Entropy at 298.15 K (vibrations below 60 cm^-1 counted as 60): 506.1 J/(mol K)
Rotational constants (GHz): 1.398, 0.203, 0.190

**O=C(/C=C\[C@@H](O)C(F)(F)F)c1ccncc1, C10H8F3NO2**

24
C10H8F3NO2
O 1.2624 0.0602 -0.9099
C 0.6073 0.0362 0.1225
C -0.3823 -1.0295 0.3916
C -0.9856 -1.7349 -0.5740
C -0.7468 -1.5327 -2.0505
O 0.4611 -2.1045 -2.4782
C -1.8522 -2.1911 -2.8526
F -1.8935 -3.5104 -2.6642
F -1.7154 -1.9658 -4.1537
F -3.0402 -1.6948 -2.4736
C 0.8087 1.0984 1.1518
C -0.1059 1.3394 2.1724
C 0.1518 2.3748 3.0652
N 1.2366 3.1476 3.0086
C 2.1085 2.9050 2.0238
C 1.9395 1.9076 1.0751
H -0.6150 -1.2444 1.4250
H -1.6787 -2.5153 -0.2864
H -0.7904 -0.4672 -2.2927
H 1.1451 -1.5258 -2.1186
H -1.0119 0.7600 2.2712
H -0.5470 2.5926 3.8619
H 2.9809 3.5438 1.9960
H 2.6629 1.7508 0.2890

Frequencies (harmonic, cm-1): 22, 37, 61, 83, 115, 148, 158, 180, 247, 278, 319, 362, 382, 420, 424, 457, 471, 524, 551, 570, 588, 673, 680, 702, 728, 753, 793, 822, 866, 893, 914, 989, 1004, 1010, 1010, 1037, 1055, 1088, 1107, 1139, 1160, 1225, 1237, 1242, 1256, 1274, 1288, 1317, 1348, 1357, 1435, 1447, 1488, 1528, 1606, 1641, 1666, 1713, 3046, 3177, 3181, 3186, 3198, 3211, 3219, 3747
Zero-point energy: 447.7 kJ/mol
Entropy at 298.15 K (vibrations below 60 cm^-1 counted as 60): 496.5 J/(mol K)
Rotational constants (GHz): 1.579, 0.207, 0.196

**NC(=O)c1cnc(N)nc1, C5H6N4O**

16
C5H6N4O
N -1.0718 2.2841 -1.6324
C -1.3418 0.9549 -1.4566
O -2.2217 0.3876 -2.0760
C -0.4747 0.2310 -0.4934
C 0.7484 0.6861 -0.0153
N 1.4994 -0.0060 0.8339
C 1.0006 -1.1908 1.2164
N 1.7213 -1.8914 2.1219
N -0.1528 -1.7489 0.8069
C -0.8676 -1.0304 -0.0446
H -0.5934 2.7976 -0.9166
H -1.7399 2.7897 -2.1874
H 1.1653 1.6316 -0.3427
H 1.4653 -2.8466 2.2819
H 2.6595 -1.5921 2.3052
H -1.7961 -1.4564 -0.4012

Frequencies (harmonic, cm-1): 60, 94, 185, 247, 293, 356, 378, 399, 415, 492, 518, 539, 554, 611, 663, 748, 761, 826, 891, 982, 1016, 1049, 1058, 1099, 1174, 1253, 1328, 1378, 1398, 1433, 1512, 1598, 1630, 1639, 1659, 1758, 3162, 3196, 3595, 3622, 3726, 3759
Zero-point energy: 317.3 kJ/mol
Entropy at 298.15 K (vibrations below 60 cm^-1 counted as 60): 385.9 J/(mol K)
Rotational constants (GHz): 3.946, 0.836, 0.695

**O=C(Nc1ccccc1)NC1CCCCC1, C13H18N2O**

34
C13H18N2O
O -0.0430 2.8455 0.3359
C 0.5854 1.8026 0.2755
N 1.8818 1.7417 0.7670
C 2.7314 0.6251 0.8590
C 2.9897 -0.1845 -0.2492
C 3.8544 -1.2668 -0.1334
C 4.4942 -1.5363 1.0710
C 4.2575 -0.7146 2.1677
C 3.3742 0.3524 2.0679
N 0.0933 0.6604 -0.2807
C -1.3094 0.5876 -0.6573
C -1.5119 -0.5781 -1.6148
C -2.9710 -0.6839 -2.0475
C -3.9016 -0.7930 -0.8440
C -3.6896 0.3726 0.1159
C -2.2313 0.4633 0.5526
H 2.0901 2.5320 1.3528
H 2.5318 0.0513 -1.1990
H 4.0455 -1.8860 -0.9985
H 5.1748 -2.3711 1.1522
H 4.7506 -0.9108 3.1092
H 3.1737 0.9789 2.9267
H 0.5582 -0.2055 -0.0628
H -1.5395 1.5224 -1.1716
H -1.2170 -1.5052 -1.1090
H -0.8583 -0.4592 -2.4803
H -3.1012 -1.5403 -2.7100
H -3.2349 0.2066 -2.6252
H -4.9404 -0.8301 -1.1745
H -3.7011 -1.7317 -0.3185
H -3.9720 1.3054 -0.3811
H -4.3367 0.2722 0.9880
H -1.9567 -0.4411 1.1065
H -2.0712 1.3180 1.2094

Frequencies (harmonic, cm-1): 24, 34, 57, 75, 87, 121, 198, 223, 234, 315, 343, 345, 385, 413, 425, 440, 462, 470, 487, 501, 552, 623, 647, 691, 714, 766, 779, 800, 823, 852, 857, 874, 908, 915, 926, 940, 985, 988, 1004, 1017, 1039, 1051, 1052, 1073, 1094, 1100, 1128, 1163, 1173, 1183, 1196, 1222, 1251, 1272, 1291, 1293, 1308, 1324, 1341, 1353, 1365, 1373, 1386, 1388, 1391, 1416, 1442, 1487, 1491, 1494, 1498, 1508, 1512, 1539, 1554, 1635, 1654, 1754, 3001, 3010, 3018, 3026, 3027, 3063, 3077, 3078, 3080, 3084, 3097, 3180, 3187, 3196, 3204, 3212, 3606, 3633
Zero-point energy: 776.8 kJ/mol
Entropy at 298.15 K (vibrations below 60 cm^-1 counted as 60): 504.9 J/(mol K)
Rotational constants (GHz): 1.059, 0.253, 0.228

**N[C@@](O)(Cc1ccco1)c1ccncc1, C11H12N2O2**

27
C11H12N2O2
N -1.5146 -0.2964 0.6342
C -0.4691 0.3104 -0.1532
O -0.4818 1.7328 -0.1222
C 0.8929 -0.2148 0.3496
C 1.1151 0.0444 1.7936
C 1.1613 -0.7545 2.8886
C 1.3506 0.1062 4.0196
C 1.3975 1.3656 3.5297
O 1.2566 1.3550 2.1725
C -0.6374 -0.0889 -1.6064
C -1.0830 -1.3631 -1.9456
C -1.1719 -1.7092 -3.2877
N -0.8506 -0.8898 -4.2924
C -0.4240 0.3287 -3.9532
C -0.2985 0.7744 -2.6420
H -1.3634 -0.1174 1.6190
H -2.4063 0.1055 0.3749
H -0.1098 2.0152 0.7190
H 1.6723 0.2558 -0.2503
H 0.9341 -1.2897 0.1856
H 1.0730 -1.8265 2.8862
H 1.4413 -0.1774 5.0525
H 1.5267 2.3317 3.9801
H -1.3657 -2.0651 -1.1752
H -1.5209 -2.6940 -3.5713
H -0.1690 0.9859 -4.7748
H 0.0445 1.7751 -2.4308

Frequencies (harmonic, cm-1): 36, 41, 66, 82, 126, 229, 248, 283, 304, 317, 360, 388, 399, 427, 479, 500, 560, 609, 624, 658, 677, 733, 749, 765, 794, 831, 845, 859, 883, 896, 900, 902, 943, 949, 989, 1008, 1009, 1027, 1058, 1090, 1100, 1112, 1140, 1177, 1217, 1238, 1242, 1253, 1258, 1270, 1301, 1327, 1353, 1418, 1438, 1449, 1465, 1530, 1553, 1608, 1643, 1647, 1660, 3066, 3130, 3172, 3174, 3212, 3227, 3260, 3271, 3295, 3499, 3589, 3798
Zero-point energy: 572.6 kJ/mol
Entropy at 298.15 K (vibrations below 60 cm^-1 counted as 60): 470.7 J/(mol K)
Rotational constants (GHz): 1.864, 0.307, 0.290

**C[C@@H](C=O)c1cccs1, C7H8OS**

17
C7H8OS
C -1.3763 1.7307 -0.3041
C -0.3966 0.9675 0.5739
C -1.0565 0.4565 1.8431
O -2.2082 0.6551 2.1350
C 0.2789 -0.1813 -0.1172
C 1.6152 -0.4704 -0.1620
C 1.9036 -1.6685 -0.8722
C 0.7761 -2.2712 -1.3486
S -0.6336 -1.3896 -0.9406
H -1.8031 2.5691 0.2412
H -2.1985 1.0854 -0.6098
H -0.8722 2.0980 -1.1953
H 0.4074 1.6322 0.9093
H -0.3950 -0.1361 2.5004
H 2.3642 0.1609 0.2930
H 2.8973 -2.0595 -1.0241
H 0.6974 -3.1788 -1.9222

Frequencies (harmonic, cm-1): 31, 66, 133, 194, 231, 260, 329, 374, 529, 566, 601, 634, 702, 712, 760, 841, 856, 875, 916, 935, 1007, 1065, 1093, 1102, 1145, 1219, 1238, 1301, 1330, 1395, 1406, 1426, 1479, 1497, 1501, 1576, 1780, 2932, 3021, 3053, 3132, 3142, 3206, 3225, 3255
Zero-point energy: 347.3 kJ/mol
Entropy at 298.15 K (vibrations below 60 cm^-1 counted as 60): 392.6 J/(mol K)
Rotational constants (GHz): 2.872, 0.926, 0.878